**Proton affinities (calculated, gas phase, 298.15 K, machine-learned potential, ±0.4 kcal/mol)**

**ONC1CNCN1**

| ion formed | atom | proton affinity (kcal/mol) |
| --- | --- | --- |
| ONC1C[NH2+]CN1 | N | 226.0 |
| ONC1CNC[NH2+]1 | N | 224.0 |
| O[NH2+]C1CNCN1 | N | 221.2 |

**ONC1CNCOC1**

| ion formed | atom | proton affinity (kcal/mol) |
| --- | --- | --- |
| ONC1C[NH2+]COC1 | N | 227.0 |
| O[NH2+]C1CNCOC1 | N | 221.4 |
| ONC1CNC[OH+]C1 | O | 206.3 |

**ONC1COC1**

| ion formed | atom | proton affinity (kcal/mol) |
| --- | --- | --- |
| O[NH2+]C1COC1 | N | 206.1 |
| ONC1C[OH+]C1 | O | 199.7 |

**ONC1CSC(F)C1**

| ion formed | atom | proton affinity (kcal/mol) |
| --- | --- | --- |
| O[NH2+]C1CSC(F)C1 | N | 210.7 |
| ONC1C[SH+]C(F)C1 | S | 195.4 |
| [OH2+]NC1CSC(F)C1 | O | 190.1 |